Conformers, computed (isolated molecules, atoms numbered as in the SMILES, hydrogens last, from a machine-learned potential, ±0.1 kcal/mol)

**COc1ccc(CCCSC)cc1**

| conformer | shape | ΔE (kcal/mol) |
| --- | --- | --- |
| 1 | C1-O2-C3-C4 0°; C5-C6-C7-C8 -102°; C6-C7-C8-C9 60°; C7-C8-C9-S10 60°; C8-C9-S10-C11 65° | 0.00 |
| 2 | C1-O2-C3-C4 -180°; C5-C6-C7-C8 100°; C6-C7-C8-C9 -60°; C7-C8-C9-S10 -60°; C8-C9-S10-C11 -65° | 0.19 |
| 3 | C1-O2-C3-C4 1°; C5-C6-C7-C8 102°; C6-C7-C8-C9 -60°; C7-C8-C9-S10 -64°; C8-C9-S10-C11 180° | 0.22 |
| 4 | C1-O2-C3-C4 -1°; C5-C6-C7-C8 77°; C6-C7-C8-C9 58°; C7-C8-C9-S10 64°; C8-C9-S10-C11 180° | 0.32 |
| 5 | C1-O2-C3-C4 -179°; C5-C6-C7-C8 -72°; C6-C7-C8-C9 -64°; C7-C8-C9-S10 -180°; C8-C9-S10-C11 -72° | 0.73 |

**O=C(CC1CCC1)SCC(F)(F)F**

| conformer | shape | ΔE (kcal/mol) |
| --- | --- | --- |
| 1 | O1-C2-C3-C4 74°; C2-C3-C4-C5 173°; O1-C2-S8-C9 -4°; C2-S8-C9-C10 -100°; S8-C9-C10-F11 -61° | 0.00 |
| 2 | O1-C2-C3-C4 87°; C2-C3-C4-C5 -170°; O1-C2-S8-C9 -5°; C2-S8-C9-C10 -98°; S8-C9-C10-F11 59° | 0.17 |
| 3 | O1-C2-C3-C4 15°; C2-C3-C4-C5 68°; O1-C2-S8-C9 -1°; C2-S8-C9-C10 -101°; S8-C9-C10-F11 60° | 0.51 |
| 4 | O1-C2-C3-C4 74°; C2-C3-C4-C5 50°; O1-C2-S8-C9 -5°; C2-S8-C9-C10 -99°; S8-C9-C10-F11 -61° | 0.54 |
| 5 | O1-C2-C3-C4 60°; C2-C3-C4-C5 174°; O1-C2-S8-C9 0°; C2-S8-C9-C10 -178°; S8-C9-C10-F11 -60° | 1.76 |

**c1ncc(N[C@@H]2Cc3conc3N2)cn1**

| conformer | shape | ΔE (kcal/mol) |
| --- | --- | --- |
| 1 | C3-C4-N5-C6 -163°; C4-N5-C6-C7 179° | 0.00 |
| 2 | C3-C4-N5-C6 41°; C4-N5-C6-C7 -173° | 0.53 |
| 3 | C3-C4-N5-C6 173°; C4-N5-C6-C7 70° | 1.62 |
| 4 | C3-C4-N5-C6 -164°; C4-N5-C6-C7 -95° | 1.83 |

**C[C@@H]1CCC[C@@](Cl)(SP(C)C)c2ncccc21**

| conformer | shape | ΔE (kcal/mol) |
| --- | --- | --- |
| 1 | C5-C6-S8-P9 -53°; C6-S8-P9-C10 -108° | 0.00 |
| 2 | C5-C6-S8-P9 165°; C6-S8-P9-C10 -172° | 0.12 |
| 3 | C5-C6-S8-P9 174°; C6-S8-P9-C10 44° | 0.34 |
| 4 | C5-C6-S8-P9 75°; C6-S8-P9-C10 101° | 0.34 |
| 5 | C5-C6-S8-P9 -170°; C6-S8-P9-C10 160° | 0.66 |

**CC(C)(CCl)[C@@H]1CNC[C@@H](C(F)(F)/C(O)=N/O)C1**

| conformer | shape | ΔE (kcal/mol) |
| --- | --- | --- |
| 1 | C1-C2-C4-Cl5 -66°; C1-C2-C6-C7 -69°; C9-C10-C11-F12 61°; C10-C11-C14-O15 52°; C11-C14-O15-H34 180°; C2 on C6 equatorial; C11 on C10 axial; hydrogen bond O15-H···O17 1.97 Å | 0.00 |
| 2 | C1-C2-C4-Cl5 -63°; C1-C2-C6-C7 -76°; C9-C10-C11-F12 -60°; C10-C11-C14-O15 51°; C11-C14-O15-H34 178°; C2 on C6 axial; C11 on C10 equatorial; hydrogen bond O15-H···O17 1.97 Å | 0.50 |
| 3 | C1-C2-C4-Cl5 -64°; C1-C2-C6-C7 -73°; C9-C10-C11-F12 65°; C10-C11-C14-O15 -56°; C11-C14-O15-H34 -179°; C2 on C6 axial; C11 on C10 equatorial; hydrogen bond O15-H···O17 1.98 Å | 1.20 |
| 4 | C1-C2-C4-Cl5 -62°; C1-C2-C6-C7 166°; C9-C10-C11-F12 59°; C10-C11-C14-O15 -97°; C11-C14-O15-H34 178°; C2 on C6 equatorial; C11 on C10 axial; hydrogen bond O15-H···O17 1.97 Å | 2.18 |
| 5 | C1-C2-C4-Cl5 56°; C1-C2-C6-C7 169°; C9-C10-C11-F12 65°; C10-C11-C14-O15 -57°; C11-C14-O15-H34 -180°; C2 on C6 axial; C11 on C10 equatorial; hydrogen bond O15-H···O17 1.98 Å | 2.51 |

**CC(C)(CCl)[C@@H]1CNC[C@@H](C(F)(F)/C(O)=N\O)C1**

| conformer | shape | ΔE (kcal/mol) |
| --- | --- | --- |
| 1 | C1-C2-C4-Cl5 178°; C1-C2-C6-C7 53°; C9-C10-C11-F12 47°; C10-C11-C14-O15 -121°; C11-C14-O15-H34 175°; C2 on C6 equatorial; C11 on C10 axial | 0.00 |
| 2 | C1-C2-C4-Cl5 -62°; C1-C2-C6-C7 173°; C9-C10-C11-F12 -52°; C10-C11-C14-O15 94°; C11-C14-O15-H34 179°; C2 on C6 equatorial; C11 on C10 axial; hydrogen bond N8-H···O17 2.24 Å | 2.16 |
| 3 | C1-C2-C4-Cl5 -178°; C1-C2-C6-C7 -78°; C9-C10-C11-F12 -58°; C10-C11-C14-O15 -86°; C11-C14-O15-H34 -178°; C2 on C6 equatorial; C11 on C10 axial | 3.07 |
| 4 | C1-C2-C4-Cl5 179°; C1-C2-C6-C7 60°; C9-C10-C11-F12 60°; C10-C11-C14-O15 84°; C11-C14-O15-H34 26°; C2 on C6 axial; C11 on C10 equatorial | 4.18 |
| 5 | C1-C2-C4-Cl5 64°; C1-C2-C6-C7 -46°; C9-C10-C11-F12 -51°; C10-C11-C14-O15 77°; C11-C14-O15-H34 -177° | 4.55 |